# Calculated enthalpies of isomers of C11H14N2O (gas phase, 298.15 K, ±0.2 kcal/mol)

isomer                            ΔH relative to the lowest isomer listed (kcal/mol)
c1ncc2c(n1)C[C@@H]1CCO[C@H]1CC2   0.0
c1ncc2c(n1)C[C@@H]1CCO[C@@H]1CC2  0.4